Calculated electron affinities of radicals (gas phase, 298.15 K, ±2 kJ/mol)

radical,anion,electron affinity (kJ/mol)
[CH2]C(=O)OCCCC(C)C,[CH2-]C(=O)OCCCC(C)C,169
[C]#CN1C=CCC1,[C-]#CN1C=CCC1,198